## Geometry (calculated, gas phase, Å, at the energy minimum)

42
C17H24O
C 2.7780 0.3352 -0.3467
C -5.1834 1.1971 2.6640
C -3.6112 0.9600 4.4590
H 1.8875 -0.6516 1.3412
H 0.9767 -1.3436 -4.2648
H 0.0432 -2.0206 -2.2049
C -2.5652 0.8423 3.5430
C -4.1569 1.0799 1.7425
H 1.9510 1.0945 1.4706
C 3.7243 -0.7338 -2.4691
H 2.9552 -2.4707 -3.4729
H 2.4283 -1.6653 -1.0517
H 1.2078 0.7642 -2.3076
C 0.2726 0.3394 0.3511
C -0.5650 0.5547 1.5984
C -2.8430 0.8984 2.1798
H 1.8281 0.1818 -4.4173
H -1.2488 -1.0837 -0.1810
C 2.5658 -0.6627 -1.4756
H -3.3889 0.9127 5.5160
H 2.7835 1.3395 -0.7828
H -5.7205 1.2254 4.7486
H 0.3288 -1.7811 0.1066
H -6.1970 1.3361 2.3146
C 1.3422 -0.3200 -2.3504
C 1.7318 -0.7105 -3.7984
C -0.1841 -0.9384 -0.3661
H -0.5159 -0.3329 2.2402
H -1.5563 0.7106 3.9011
H -0.1973 1.4132 2.1688
C 3.0932 -1.4075 -3.6826
H 4.5906 -1.2632 -2.0719
H 3.6908 -1.3255 -4.5892
C 0.0483 -0.9761 -1.8796
C 1.7443 0.2755 0.7756
C -4.9178 1.1358 4.0317
H -0.7902 -0.4941 -2.3884
H 3.7673 0.1848 0.0941
H 0.1118 1.2081 -0.2953
O -1.9068 0.7881 1.2001
H -4.3454 1.1235 0.6796
H 4.0427 0.2805 -2.7304

Structure: c1ccc(OCC2CC[C@@H]3CCC[C@H]3CC2)cc1

42
C17H24O
H -0.3182 0.3337 3.0190
H -4.3677 1.9654 0.8197
C -3.6135 1.7191 0.0725
H 1.4161 -5.4391 -0.1920
H -3.7920 3.6192 -0.9355
C 1.0207 1.5897 0.0563
O 2.2786 -0.9952 0.3966
C -1.3425 2.3176 -0.6679
H -2.1966 2.8110 1.2549
H 4.4823 -1.6011 -0.6588
C -1.7014 0.7600 1.4275
H 0.9004 -1.3581 1.8897
C -2.1836 1.9399 0.5932
H -2.4647 0.5718 2.1872
C 1.0028 -0.7649 0.9751
H -3.7432 0.6644 -0.1889
C 4.2086 -3.7116 -0.9980
H 1.9663 1.3373 -0.4243
C -0.3621 0.9766 2.1359
C -3.6980 2.5619 -1.1940
C 3.3454 -4.7990 -0.8684
H -4.5393 2.2983 -1.8338
H -0.4027 0.4264 -1.1016
C 2.0960 -4.6057 -0.3009
H -1.6737 -0.1421 0.8102
C 2.5636 -2.2650 0.0034
H 0.2718 1.7933 -1.9381
C 1.6943 -3.3443 0.1395
C 3.8246 -2.4535 -0.5671
H -2.3458 1.3033 -2.2918
H -0.9965 3.3470 -0.5372
H 0.7177 -3.2209 0.5803
H 1.7543 0.9392 1.9408
C -2.3419 2.2987 -1.8373
H -0.3270 2.0048 2.5068
H 1.1006 2.6343 0.3717
C 0.8939 0.7137 1.3036
H -2.0770 3.0122 -2.6171
C -0.1105 1.4717 -0.9659
H 0.2251 -1.0833 0.2762
H 3.6473 -5.7799 -1.2048
H 5.1872 -3.8466 -1.4369

Structure: c1ccc(OC[C@H]2CC[C@H]3CCC[C@H]3CC2)cc1

33
C13H17NO2
C -0.9210 2.5116 -0.1547
C 2.1516 -3.4457 0.2755
H 1.2094 -3.8386 2.0516
H -1.3047 2.2175 1.9474
C -1.4273 2.8640 1.0924
H -2.8026 5.8635 0.2770
H 0.0721 -3.9309 0.1102
O -0.2487 1.3549 -0.4099
O 0.9033 -1.5829 1.2704
C -1.0890 3.3650 -1.2465
H 3.1027 -3.7027 -0.1741
C -0.1036 -1.4784 -0.9466
H 0.5100 0.9175 1.4683
H -0.0487 -3.0966 -2.3367
H 1.6417 -0.4091 -0.2657
H -1.8894 5.2181 -1.9394
H -2.4962 4.3453 2.2058
H -0.6849 3.0670 -2.2032
C 2.1070 -2.2764 1.1722
C 0.5999 -2.6858 -1.5615
N 2.1493 -3.5989 1.7515
C -2.1037 4.0760 1.2353
C -1.7630 4.5640 -1.0885
C -0.0706 0.4548 0.6671
C -2.2764 4.9282 0.1558
H 1.5178 -2.3659 -2.0636
H -1.0367 0.1372 1.0712
H 1.1047 -4.7276 -1.0608
H -1.0510 -1.8007 -0.5039
H 2.9813 -1.6581 1.3466
H -0.3428 -0.7559 -1.7279
C 0.6784 -0.7488 0.1317
C 0.9310 -3.7816 -0.5470

Structure: c1ccc(OC[C@@H]2CCC[C@@H]3N[C@@H]3O2)cc1

33
C13H17NO2
H -2.9909 0.4032 -1.2655
H 4.4557 2.5250 -0.5605
C -2.7397 -2.5156 0.4599
H 0.5724 -0.2147 1.7187
C 2.5997 1.7149 -1.3200
H -4.3539 -3.8622 0.8296
C 0.8803 0.3750 -0.2860
H 2.9988 2.6089 1.5588
H 4.2240 0.6050 -1.8936
H 4.4247 1.5963 1.6574
O -1.0324 -0.9858 0.0159
O 1.2525 1.5100 -1.0632
C 3.4438 1.6822 1.1843
H 1.4190 -0.5049 -0.6428
H -5.3216 -0.3420 -1.4028
C 1.1284 0.5674 1.1991
H -6.0306 -2.4716 -0.3614
C 3.6586 1.8364 -0.3002
H -1.1510 1.0719 -0.1978
H 0.6939 1.5274 1.4952
C -3.2775 -0.5277 -0.8020
C -0.5956 0.2158 -0.5931
C 2.5917 0.4963 1.6175
H -1.9966 -3.1080 0.9745
H 3.0330 -0.4236 1.2313
H -0.7399 0.1716 -1.6747
C -2.3460 -1.3112 -0.1267
H 2.6365 0.4390 2.7064
H 2.6870 2.3296 -2.2059
C -4.6027 -0.9562 -0.8789
C -4.0586 -2.9280 0.3732
C -5.0018 -2.1491 -0.2966
N 3.5387 0.6247 -1.1501

Structure: c1ccc(OC[C@@H]2CCC[C@H]3N[C@H]3O2)cc1

37
C14H21NO
H -0.1662 -4.7635 -1.0749
C 0.5947 -3.2142 0.1642
C -0.1166 -0.3210 -0.5551
H -0.3799 5.7272 -0.0980
H 1.2757 -3.9387 0.6167
H -1.1543 1.5412 -0.1677
C -0.1571 1.1917 -0.4442
H -2.2930 -2.6648 -0.5942
H 0.1143 1.6706 -1.3854
H 0.0449 -2.4744 -2.4859
H 1.1630 -2.7469 -0.6429
C -0.5798 -3.9859 -0.4273
C 1.9478 4.6147 2.0772
C -0.9714 -0.7085 -1.7663
H -0.6493 -0.0974 -2.6144
C 0.8813 2.8969 0.8209
H -2.1911 -3.8947 -1.8152
H 1.2075 -1.7812 1.6120
C -0.9718 -2.1681 -2.2263
H -2.0064 -0.4163 -1.5564
C 1.8190 3.2730 1.7950
H -0.2432 -2.6499 2.0602
H 2.4068 2.5154 2.2902
H -1.6260 -1.2386 0.6831
N 0.1169 3.7488 0.1633
H -0.5153 -0.2179 1.5554
C -0.5732 -0.9669 0.7642
H -1.5352 -2.1962 -3.1606
C 0.2598 5.0531 0.4560
C 1.1501 5.5368 1.3927
H -1.1090 -4.5082 0.3745
H 2.6582 4.9474 2.8206
C -1.5908 -3.1795 -1.2502
C 0.2623 -2.1658 1.2201
H 0.9251 -0.5942 -0.7509
H 1.2211 6.5963 1.5851
O 0.7810 1.5798 0.5647

Structure: c1ccc(OCC2CCCCCCC2)nc1

31
C12H17NO
C 2.8482 -2.1130 0.7319
H -1.6473 0.8458 -2.5779
C 3.4769 0.5865 0.7522
H -0.3359 1.7669 1.8818
H -2.5666 -0.1103 1.1599
H -3.5399 1.7431 -1.0593
C -1.0971 0.9717 0.0498
C -3.5247 0.7724 -0.5550
C -3.1425 -0.3076 -1.5606
O 1.2247 1.1975 0.7296
H 0.1441 -0.0406 -1.1905
C 4.4872 -0.3624 0.7419
H -1.4090 -0.9024 -2.7037
H 4.9669 -2.4599 0.7314
H -2.7404 1.6438 1.2652
C -2.5142 0.8193 0.5862
H 5.5190 -0.0402 0.7430
H -1.0181 1.9496 -0.4546
H 0.7918 -1.4952 0.6835
C 4.1792 -1.7209 0.7370
C -0.1024 0.9566 1.1900
C -1.7104 -0.1049 -2.0255
N -0.8146 -0.1207 -0.8724
H -3.2240 -1.2911 -1.0932
H 3.6972 1.6443 0.7634
C 2.1408 0.1844 0.7522
H -3.8160 -0.2891 -2.4184
H -0.1591 0.0113 1.7299
H -4.5286 0.5998 -0.1660
H 2.5944 -3.1636 0.7151
C 1.8204 -1.1711 0.7333

Structure: c1ccc(OC[C@@H]2CCCCN2)cc1